## Conformers, calculated (isolated molecules, atoms numbered as in the SMILES, hydrogens last, machine-learned potential, ±0.004 eV)

### CS(=O)(=O)[C@H](O)C[C@@H]1C[C@H]1Cl

{"conformer": "1", "shape": "C1-S2-C5-O6 66°; S2-C5-O6-H16 55°; S2-C5-C7-C8 -168°; C5-C7-C8-C9 154°", "relative_energy_ev": 0.000}
{"conformer": "2", "shape": "C1-S2-C5-O6 -63°; S2-C5-O6-H16 -56°; S2-C5-C7-C8 -174°; C5-C7-C8-C9 157°", "relative_energy_ev": 0.000}
{"conformer": "3", "shape": "C1-S2-C5-O6 -60°; S2-C5-O6-H16 -68°; S2-C5-C7-C8 75°; C5-C7-C8-C9 154°", "relative_energy_ev": 0.005}
{"conformer": "4", "shape": "C1-S2-C5-O6 -71°; S2-C5-O6-H16 -51°; S2-C5-C7-C8 67°; C5-C7-C8-C9 -90°", "relative_energy_ev": 0.029}
{"conformer": "5", "shape": "C1-S2-C5-O6 67°; S2-C5-O6-H16 52°; S2-C5-C7-C8 -166°; C5-C7-C8-C9 -81°", "relative_energy_ev": 0.034}

### CS(=O)(=O)[C@H](O)Cc1ccc(N)cc1

{"conformer": "1", "shape": "C1-S2-C5-O6 55°; S2-C5-O6-H19 55°; S2-C5-C7-C8 59°; C5-C7-C8-C9 70°; C10-C11-N12-H24 27°", "relative_energy_ev": 0.000}
{"conformer": "2", "shape": "C1-S2-C5-O6 -153°; S2-C5-O6-H19 40°; S2-C5-C7-C8 -67°; C5-C7-C8-C9 105°; C10-C11-N12-H24 26°; hydrogen bond O6-H···O3 2.13 Å", "relative_energy_ev": 0.007}
{"conformer": "3", "shape": "C1-S2-C5-O6 67°; S2-C5-O6-H19 55°; S2-C5-C7-C8 -165°; C5-C7-C8-C9 -80°; C10-C11-N12-H24 -27°", "relative_energy_ev": 0.016}
{"conformer": "4", "shape": "C1-S2-C5-O6 -69°; S2-C5-O6-H19 -68°; S2-C5-C7-C8 72°; C5-C7-C8-C9 -93°; C10-C11-N12-H24 -26°", "relative_energy_ev": 0.017}
{"conformer": "5", "shape": "C1-S2-C5-O6 -62°; S2-C5-O6-H19 -57°; S2-C5-C7-C8 -171°; C5-C7-C8-C9 -84°; C10-C11-N12-H24 -26°", "relative_energy_ev": 0.030}

### CS(=O)(=O)[C@H](O)N1CC[C@H]1N

{"conformer": "1", "shape": "C1-S2-C5-O6 -171°; S2-C5-O6-H16 50°; S2-C5-N7-C8 -175°; C9-C10-N11-H22 175°; hydrogen bond N11-H···O4 2.24 Å", "relative_energy_ev": 0.000}
{"conformer": "2", "shape": "C1-S2-C5-O6 -63°; S2-C5-O6-H16 -52°; S2-C5-N7-C8 -178°; C9-C10-N11-H22 -180°", "relative_energy_ev": 0.009}
{"conformer": "3", "shape": "C1-S2-C5-O6 -69°; S2-C5-O6-H16 -55°; S2-C5-N7-C8 -77°; C9-C10-N11-H22 59°", "relative_energy_ev": 0.043}
{"conformer": "4", "shape": "C1-S2-C5-O6 55°; S2-C5-O6-H16 -121°; S2-C5-N7-C8 -78°; C9-C10-N11-H22 -88°; hydrogen bond O6-H···N11 2.08 Å", "relative_energy_ev": 0.075}
{"conformer": "5", "shape": "C1-S2-C5-O6 -67°; S2-C5-O6-H16 -55°; S2-C5-N7-C8 40°; C9-C10-N11-H22 63°", "relative_energy_ev": 0.091}

### CS(=O)(=O)[C@H](O)N1CC[C@@H]1N

{"conformer": "1", "shape": "C1-S2-C5-O6 66°; S2-C5-O6-H16 56°; S2-C5-N7-C8 179°; C9-C10-N11-H22 -55°; hydrogen bond N11-H···O3 2.27 Å", "relative_energy_ev": 0.000}
{"conformer": "2", "shape": "C1-S2-C5-O6 -59°; S2-C5-O6-H16 -70°; S2-C5-N7-C8 -173°; C9-C10-N11-H22 -179°; hydrogen bond N11-H···O3 2.26 Å", "relative_energy_ev": 0.010}
{"conformer": "3", "shape": "C1-S2-C5-O6 -50°; S2-C5-O6-H16 -105°; S2-C5-N7-C8 -56°; C9-C10-N11-H22 -33°; hydrogen bond O6-H···N11 2.06 Å", "relative_energy_ev": 0.039}
{"conformer": "4", "shape": "C1-S2-C5-O6 -166°; S2-C5-O6-H16 46°; S2-C5-N7-C8 77°; C9-C10-N11-H22 177°", "relative_energy_ev": 0.045}
{"conformer": "5", "shape": "C1-S2-C5-O6 81°; S2-C5-O6-H16 39°; S2-C5-N7-C8 96°; C9-C10-N11-H22 -62°; hydrogen bond O6-H···O4 2.17 Å", "relative_energy_ev": 0.052}

### CS(=O)(=O)[C@H](O)N1CCCCNC1

{"conformer": "1", "shape": "C1-S2-C5-O6 -56°; S2-C5-O6-H18 -88°; S2-C5-N7-C8 -154°; hydrogen bond O6-H···N12 1.88 Å", "relative_energy_ev": 0.000}
{"conformer": "2", "shape": "C1-S2-C5-O6 177°; S2-C5-O6-H18 -91°; S2-C5-N7-C8 -162°; hydrogen bond O6-H···N12 1.87 Å", "relative_energy_ev": 0.070}
{"conformer": "3", "shape": "C1-S2-C5-O6 -74°; S2-C5-O6-H18 -43°; S2-C5-N7-C8 -89°; hydrogen bond O6-H···O3 2.20 Å", "relative_energy_ev": 0.129}
{"conformer": "4", "shape": "C1-S2-C5-O6 77°; S2-C5-O6-H18 38°; S2-C5-N7-C8 84°; hydrogen bond O6-H···O3 2.14 Å", "relative_energy_ev": 0.140}
{"conformer": "5", "shape": "C1-S2-C5-O6 21°; S2-C5-O6-H18 -96°; S2-C5-N7-C8 -146°; hydrogen bond O6-H···N12 1.89 Å", "relative_energy_ev": 0.163}

### CS(=O)(=O)[C@H](O)N1CCOC1

{"conformer": "1", "shape": "C1-S2-C5-O6 70°; S2-C5-O6-H16 49°; S2-C5-N7-C8 -80°; hydrogen bond O6-H···O3 2.24 Å", "relative_energy_ev": 0.000}
{"conformer": "2", "shape": "C1-S2-C5-O6 69°; S2-C5-O6-H16 50°; S2-C5-N7-C8 171°; hydrogen bond O6-H···O3 2.29 Å", "relative_energy_ev": 0.055}
{"conformer": "3", "shape": "C1-S2-C5-O6 163°; S2-C5-O6-H16 -41°; S2-C5-N7-C8 76°; hydrogen bond O6-H···O3 2.21 Å", "relative_energy_ev": 0.069}
{"conformer": "4", "shape": "C1-S2-C5-O6 -67°; S2-C5-O6-H16 -49°; S2-C5-N7-C8 66°; hydrogen bond O6-H···O4 2.29 Å", "relative_energy_ev": 0.087}
{"conformer": "5", "shape": "C1-S2-C5-O6 -42°; S2-C5-O6-H16 -166°; S2-C5-N7-C8 58°", "relative_energy_ev": 0.112}